Computed electron affinities of radicals (gas phase, 298.15 K, from a machine-learned potential, ±0.02 eV)

{"radical": "COC(=O)C(=O)[CH]C(=O)CCO", "anion": "COC(=O)C(=O)[CH-]C(=O)CCO", "electron_affinity_ev": 3.504}
{"radical": "COC(=O)C(=O)CC(=O)[CH]CO", "anion": "COC(=O)C(=O)CC(=O)[CH-]CO", "electron_affinity_ev": 2.676}
{"radical": "COC(=O)[CH]C(=O)C(C)(C)C", "anion": "COC(=O)[CH-]C(=O)C(C)(C)C", "electron_affinity_ev": 2.847}
{"radical": "COC(=O)[CH]C(=O)OC(C)=O", "anion": "COC(=O)[CH-]C(=O)OC(C)=O", "electron_affinity_ev": 3.163}
{"radical": "[CH2]C(=O)OC(=O)CC(=O)OC", "anion": "[CH2-]C(=O)OC(=O)CC(=O)OC", "electron_affinity_ev": 2.713}
{"radical": "COC(=O)[CH]C(=O)S", "anion": "COC(=O)[CH-]C(=O)S", "electron_affinity_ev": 3.152}
{"radical": "COC(=O)CC(=O)[S]", "anion": "COC(=O)CC(=O)[S-]", "electron_affinity_ev": 3.157}
{"radical": "CO[CH]C(=O)CC(=O)C#N", "anion": "CO[CH-]C(=O)CC(=O)C#N", "electron_affinity_ev": 2.145}
{"radical": "COCC(=O)[CH]C(=O)C#N", "anion": "COCC(=O)[CH-]C(=O)C#N", "electron_affinity_ev": 3.847}